Computed tautomers (gas phase, 298.15 K, ±1.5 kJ/mol)

tautomer A	tautomer B	ΔH (A to B) (kJ/mol)	ΔG (A to B) (kJ/mol)
CC(O)(C#N)C(=N)O	CC(O)(C#N)C(N)=O	-61.8	-62.2
CC(O)(C#N)C=[N+]([O-])O	CC(O)(C#N)C[N+](=O)[O-]	-49.0	-48.6
N#CC(O)(S)C=C(O)O	N#CC(O)(S)CC(=O)O	-95.2	-94.1
N#CC(O)CC=C(O)O	N#CC(O)CCC(=O)O	-100.5	-98.8
CC(C)C(N)(O)C=CO	CC(C)C(N)(O)CC=O	-22.7	-24.0
COC(O)=CC(N)(O)S	COC(=O)CC(N)(O)S	-102.7	-101.8
NC(O)(S)C=CO	NC(O)(S)CC=O	-25.7	-25.4
C=C(O)C(C)(O)O	CC(=O)C(C)(O)O	-53.5	-57.2
C=C(O)C(O)(O)CBr	CC(=O)C(O)(O)CBr	-50.9	-54.5
CC(O)=NC(C)(O)O	CC(=O)NC(C)(O)O	-50.5	-53.3
C=C(O)NC(C)(O)O	CC(=O)NC(C)(O)O	-107.4	-112.1
C=C(O)OC(C)(O)O	CC(=O)OC(C)(O)O	-119.9	-122.5
CC(C)C(O)(O)C=CO	CC(C)C(O)(O)CC=O	-25.8	-26.4